Heats of reaction (computed, isolated molecules, 298.15 K, from a machine-learned potential, ±3 kJ/mol):

reaction: reaction enthalpy (kJ/mol); Gibbs energy of reaction (kJ/mol); log10 K
- CC(=O)c1nc(O)co1 + ClCl (chlorine) = CC(=O)c1nc(O)c(Cl)o1 + Cl (hydrogen chloride): -102; -100; 17.5
- NCC1CC(=O)N1 + ClCl (chlorine) = NC(Cl)C1CC(=O)N1 + Cl (hydrogen chloride): -150; -147; 25.7
- CC(C)C(F)CBr + ClCl (chlorine) = CC(CCl)C(F)CBr + Cl (hydrogen chloride): -120; -117; 20.5
- O=[N+]([O-])c1ncon1 + O[N+](=O)[O-] (nitric acid) = O=[N+]([O-])c1noc([N+](=O)[O-])n1 + O (water): -50; -45; 7.9